Computed effects of one substituent (gas phase, 298.15 K, ±0.6 kcal/mol)

Bond dissociation enthalpy:

substituent: molecule; product; bond dissociation enthalpy (kcal/mol)
methoxy: COc1ccc2cccc(C(C)C)c2c1; COc1ccc2cc[c]c(C(C)C)c2c1 + [H]; 111.3
hydroxy: CC(C)c1cccc2ccc(O)cc12; CC(C)c1[c]ccc2ccc(O)cc12 + [H]; 111.4
acetoxy: CC(=O)Oc1ccc2cccc(C(C)C)c2c1; CC(=O)Oc1ccc2cc[c]c(C(C)C)c2c1 + [H]; 111.6
ethynyl: C#Cc1ccc2cccc(C(C)C)c2c1; C#Cc1ccc2cc[c]c(C(C)C)c2c1 + [H]; 111.6
trifluoromethyl: CC(C)c1cccc2ccc(C(F)(F)F)cc12; CC(C)c1[c]ccc2ccc(C(F)(F)F)cc12 + [H]; 111.7

substituent: molecule; product; bond dissociation enthalpy (kcal/mol)
amino: NCC(O)CC(F)(F)F; N[CH]C(O)CC(F)(F)F + [H]; 93.4
formyl: O=CCC(O)CC(F)(F)F; O=C[CH]C(O)CC(F)(F)F + [H]; 93.6
isopropyl: CC(C)CC(O)CC(F)(F)F; CC(C)[CH]C(O)CC(F)(F)F + [H]; 100.2
methyl: CCC(O)CC(F)(F)F; C[CH]C(O)CC(F)(F)F + [H]; 100.3
bromo: OC(CBr)CC(F)(F)F; OC([CH]Br)CC(F)(F)F + [H]; 100.5

Deprotonation enthalpy:

substituent: molecule; product; deprotonation enthalpy (kcal/mol)
trifluoromethyl: CC(=O)NCNC(=O)NCC(F)(F)F; CC(=O)NC[N-]C(=O)NCC(F)(F)F; 344.7
methylthio: CSCNC(=O)NCNC(C)=O; CSCNC(=O)[N-]CNC(C)=O; 346.7
formyl: CC(=O)NCNC(=O)NCC=O; CC(=O)NC[N-]C(=O)NCC=O; 348.5
dimethylamino: CC(=O)NCNC(=O)NCN(C)C; CC(=O)NC[N-]C(=O)NCN(C)C; 350.1
H: CNC(=O)NCNC(C)=O; CNC(=O)[N-]CNC(C)=O; 352.8